Vibrations, computed (gas phase, harmonic)

C=Cc1cc2ccc(N)cc2o1, C10H9NO

Vibrational wavenumbers, cm⁻¹: 82, 128, 150, 217, 266, 275, 310, 356, 395, 438, 460, 520, 572, 604, 617, 666, 685, 729, 756, 790, 806, 830, 847, 854, 925, 947, 952, 980, 1007, 1040, 1108, 1145, 1156, 1190, 1239, 1314, 1319, 1330, 1360, 1385, 1441, 1486, 1538, 1592, 1640, 1662, 1679, 1689, 3163, 3176, 3184, 3198, 3200, 3255, 3259, 3565, 3667
Zero-point energy: 437.5 kJ/mol
Entropy at 298.15 K (vibrations below 60 cm^-1 counted as 60): 403.8 J/(mol K)
Rotational constants (GHz): 2.764, 0.560, 0.466

O=C(C[SiH3])O/N=C\B(O)O, C3H8BNO4Si

Vibrational wavenumbers, cm⁻¹: 31, 52, 68, 84, 125, 130, 156, 267, 292, 338, 432, 492, 515, 543, 590, 601, 620, 686, 689, 698, 791, 813, 875, 912, 930, 940, 960, 965, 971, 1033, 1072, 1120, 1187, 1247, 1314, 1377, 1444, 1477, 1664, 1826, 2266, 2274, 2279, 3088, 3154, 3160, 3804, 3853
Zero-point energy: 324.2 kJ/mol
Entropy at 298.15 K (vibrations below 60 cm^-1 counted as 60): 453.1 J/(mol K)
Rotational constants (GHz): 2.186, 0.544, 0.469

CC(C)[C@@](C)(OCO)c1snnc1CO, C9H16N2O3S

Vibrational wavenumbers, cm⁻¹: 48, 77, 104, 112, 121, 137, 186, 192, 233, 239, 252, 273, 289, 291, 300, 347, 378, 392, 415, 432, 460, 470, 494, 566, 597, 621, 646, 661, 732, 768, 819, 855, 867, 934, 945, 950, 974, 998, 1030, 1053, 1059, 1106, 1107, 1109, 1145, 1174, 1190, 1195, 1225, 1259, 1298, 1309, 1340, 1351, 1370, 1380, 1403, 1408, 1424, 1424, 1436, 1483, 1495, 1499, 1502, 1503, 1509, 1520, 1526, 1543, 1547, 3033, 3037, 3042, 3048, 3055, 3072, 3105, 3108, 3114, 3121, 3133, 3141, 3142, 3194, 3639, 3814
Zero-point energy: 675.3 kJ/mol
Entropy at 298.15 K (vibrations below 60 cm^-1 counted as 60): 514.1 J/(mol K)
Rotational constants (GHz): 0.618, 0.572, 0.444